Electron affinities of radicals (computed, isolated molecules, 298.15 K, ±1.9 kJ/mol)

radical: anion; electron affinity (kJ/mol)
[C]#Cc1cccc2cc(C=C)[nH]c12: [C-]#Cc1cccc2cc(C=C)[nH]c12; 313
C#Cc1cccc2c1[N]C(C=C)=C2: C#Cc1cccc2cc(C=C)[n-]c12; 266
[S]C1NC1C1CC1: [S-]C1NC1C1CC1; 219
SC1[N]C1C1CC1: SC1[N-]C1C1CC1; 161
[O]N=Cc1ccsc1: [O-]N=Cc1ccsc1; 181